**Calculated acidities (gas phase, 298.15 K, ±0.5 kcal/mol)**

CC(=O)NCC=CCOC(C)=O

ion formed	atom	deprotonation enthalpy (kcal/mol)
CC(=O)[N-]CC=CCOC(C)=O	N	354.5
[CH2-]C(=O)OCC=CCNC(C)=O	C	355.3
[CH2-]C(=O)NCC=CCOC(C)=O	C	371.9

O=C(O)c1cncs1

ion formed	atom	deprotonation enthalpy (kcal/mol)
O=C([O-])c1cncs1	O	332.6

Oc1cc2cccc(C(F)(F)F)c2[nH]1

ion formed	atom	deprotonation enthalpy (kcal/mol)
[O-]c1cc2cccc(C(F)(F)F)c2[nH]1	O	328.3
Oc1cc2cccc(C(F)(F)F)c2[n-]1	N	336.3

CCC1CCC(S)CC1C1CC1

ion formed	atom	deprotonation enthalpy (kcal/mol)
CCC1CCC([S-])CC1C1CC1	S	351.3

CC(=O)C(F)F

ion formed	atom	deprotonation enthalpy (kcal/mol)
[CH2-]C(=O)C(F)F	C	355.2

CSC(C)CN

ion formed	atom	deprotonation enthalpy (kcal/mol)
CSC(C)C[NH-]	N	391.4